# Computed reaction energies (isolated molecules, 298.15 K, ±0.8 kcal/mol)

reaction: type; ΔH (kcal/mol); ΔG (kcal/mol)
Oc1cccc(NCC2(Cl)CC2)c1 + Cl → Oc1cccc(NCC2CC2)c1 + ClCl: reverse of the chlorination of a saturated carbon; 29.9; 28.9
Oc1cccc(NC(Cl)C2CC2)c1 + Cl → Oc1cccc(NCC2CC2)c1 + ClCl: reverse of the chlorination of a saturated carbon; 33.9; 32.9
Oc1cccc(NCCl)c1Cl + Cl → Oc1cccc(NCCl)c1 + ClCl: reverse of the chlorination of the aromatic ring; 30.8; 30.0
O=[N+]([O-])c1cc(O)cc(NCCl)c1 + O → Oc1cccc(NCCl)c1 + O[N+](=O)[O-]: reverse of the nitration of the aromatic ring with nitric acid; 30.3; 28.8
O=[N+]([O-])c1cc(NCS)cc(C2CC2)c1 + O → SCNc1cccc(C2CC2)c1 + O[N+](=O)[O-]: reverse of the nitration of the aromatic ring with nitric acid; 31.1; 29.7
CCCc1cccc(NCS)c1 → SCNc1cccc(C2CC2)c1 + [H][H]: reverse of the opening of the three-membered ring with hydrogen; 37.0; 29.0